## Enthalpies of isomers (computed, isolated molecules, 298.15 K)

### C5H10N2O3 (±0.8 kJ/mol)

isomer	ΔH relative to the lowest isomer listed (kJ/mol)
N[C@@H](O)C(=O)NC[C@@H]1CO1	0.0
N[C@@H](O)C(=O)NC[C@H]1CO1	2.8

### C9H9F2N3O (±3 kJ/mol)

isomer	ΔH relative to the lowest isomer listed (kJ/mol)
Cc1ncoc1Cc1ccn(C(F)F)n1	0.0
C=C[C@@H]1c2[nH]c(C(N)=O)nc2[C@H]1C(F)F	66.8

### C8H10O2 (±0.8 kJ/mol)

isomer	ΔH relative to the lowest isomer listed (kJ/mol)
C/C(=C\CO)c1ccco1	0.0
C/C(=C/CO)c1ccco1	0.7

### C7H10N2O (±0.8 kJ/mol)

isomer	ΔH relative to the lowest isomer listed (kJ/mol)
CN(C)/C=C/C(=O)CC#N	0.0
CN(C)/C=C\C(=O)CC#N	22.9

### C10H16O3S (±3 kJ/mol)

isomer	ΔH relative to the lowest isomer listed (kJ/mol)
CC(=O)[C@@H]1C[C@@H]2[C@H]1CC[C@H]2S(C)(=O)=O	0.0
CS(=O)(=O)[C@@H]1C[C@@H](C2CC2)CCC1=O	23.7
COC(CCCO)(OC)c1cccs1	32.9
C=C[C@H](C[C@H](C=C)C(C)=O)S(C)(=O)=O	60.8
C=C[C@H](C[C@H](C=C)C(=O)OC)[S@](C)=O	99.7
CO[C@@H]1O[C@H]1/C=C/[C@@H]1CSC[C@@H]1OC	180.4
C=C[C@@H](OC/C=C\C1CC1)S(C)(=O)=O	204.6
C=C[C@@H](OC/C=C/S(C)(=O)=O)C1CC1	208.8

### C10H11NO (±0.9 kJ/mol)

isomer	ΔH relative to the lowest isomer listed (kJ/mol)
C=CO[C@@H](C#CC)/C=C/CC#N	0.0
C=CO[C@@H](C#CC)/C=C\CC#N	6.0